Isomers, calculated (gas phase, 298.15 K)

C11H17NO2 (±0.6 kcal/mol):

isomer                          enthalpy above the lowest of these (kcal/mol)
C=C[C@@H](N/C=C\CC(=O)O)C1CCC1  23.2
CC(C)(C)CCOc1ccc(C=O)[nH]1      0.2
COC(N)(Cc1ccc(C)cc1)OC          0.0

C11H7N3O (±0.2 kcal/mol):

isomer                     enthalpy above the lowest of these (kcal/mol)
C#Cc1c(/C=N\O)ccc2cncnc12  3.4
C#Cc1c(/C=N/O)ccc2cncnc12  0.0

C9H14O3 (±0.2 kcal/mol):

isomer                            enthalpy above the lowest of these (kcal/mol)
CO[C@@H]1CCC(=O)[C@H](C(C)=O)C1   1.5
CO[C@@H]1CCC(=O)[C@@H](C(C)=O)C1  0.0

C14H21NO (±0.7 kcal/mol):

isomer                            enthalpy above the lowest of these (kcal/mol)
c1ccc(OCC2CCCCCCC2)nc1            27.6
CC(C)(C)CC(=O)NCCc1ccccc1         1.3
CC[C@@H](NC(=O)c1ccccc1)C(C)(C)C  1.2
CC(=O)Nc1cccc(CCC(C)(C)C)c1       0.0